**Conformers of CC#CCOC(=O)/C=C\c1cccs1, computed (gas phase, atoms numbered as in the SMILES, hydrogens last, from a machine-learned potential, ±0.4 kJ/mol)**

| conformer | shape | energy above the lowest (kJ/mol) |
| --- | --- | --- |
| 1 | C3-C4-O5-C6 179°; C4-O5-C6-O7 0°; O5-C6-C8-C9 180°; C8-C9-C10-C11 1° | 0.0 |
| 2 | C3-C4-O5-C6 -80°; C4-O5-C6-O7 -2°; O5-C6-C8-C9 180°; C8-C9-C10-C11 0° | 0.5 |
| 3 | C3-C4-O5-C6 -81°; C4-O5-C6-O7 -2°; O5-C6-C8-C9 -179°; C8-C9-C10-C11 0° | 0.5 |
| 4 | C3-C4-O5-C6 -82°; C4-O5-C6-O7 -2°; O5-C6-C8-C9 175°; C8-C9-C10-C11 3° | 0.6 |